Isomers, computed (isolated molecules, 298.15 K, from a machine-learned potential, ±0.3 kcal/mol):

**C11H12F3N3O2**

isomer	ΔH relative to the lowest isomer listed (kcal/mol)
CC(=O)N[C@@H]1C[C@@H](OC(F)(F)F)Cc2cncnc21	0.0
CC(=O)N[C@@H]1C[C@H](OC(F)(F)F)Cc2cncnc21	0.0

**C11H18N6O2**

isomer	ΔH relative to the lowest isomer listed (kcal/mol)
NC[C@@]1(O)CCCC[C@H]1/N=C(/NO)c1ncncn1	0.0
NC[C@@]1(O)CCCC[C@@H]1/N=C(\NO)c1ncncn1	0.1
NC[C@@]1(O)CCCC[C@@H]1/N=C(/NO)c1ncncn1	2.2
NC[C@@]1(O)CCCC[C@H]1/N=C(\NO)c1ncncn1	3.4